Conformers (calculated, isolated molecules, atoms numbered as in the SMILES, hydrogens last, ±0.4 kJ/mol)

NS(=O)(=O)[C@H]1CC[C@@H]2CCCCC[C@H]21

conformer,shape,energy above the lowest (kJ/mol)
1,H15-N1-S2-O3 -4°; N1-S2-C5-C6 64°,0.00
2,H15-N1-S2-O3 7°; N1-S2-C5-C6 56°,0.85
3,H15-N1-S2-O3 -5°; N1-S2-C5-C6 169°,1.12
4,H15-N1-S2-O3 122°; N1-S2-C5-C6 168°,5.07
5,H15-N1-S2-O3 5°; N1-S2-C5-C6 -71°,6.60

NS(=O)(=O)[C@H]1CC[C@@H]2CCCCC[C@@H]21

conformer,shape,energy above the lowest (kJ/mol)
1,H15-N1-S2-O3 -129°; N1-S2-C5-C6 63°,0.00
2,H15-N1-S2-O3 -5°; N1-S2-C5-C6 -62°,0.36
3,H15-N1-S2-O3 130°; N1-S2-C5-C6 179°,1.51
4,H15-N1-S2-O3 1°; N1-S2-C5-C6 58°,9.84
5,H15-N1-S2-O3 -2°; N1-S2-C5-C6 -64°,11.35

NS(=O)(=O)[C@H]1CC[C@H]2CCCCO[C@@]2(C(=O)c2ccno2)N1

conformer,shape,energy above the lowest (kJ/mol)
1,H23-N1-S2-O3 144°; N1-S2-C5-C6 -56°; O13-C14-C15-O16 -117°; C14-C15-C17-C18 180°; S2 on C5 equatorial; C9 on C8 axial; O13 on C14 equatorial; C15 on C14 axial,0.00
2,H23-N1-S2-O3 12°; N1-S2-C5-C6 -55°; O13-C14-C15-O16 -132°; C14-C15-C17-C18 -13°; S2 on C5 equatorial; C9 on C8 axial; O13 on C14 equatorial; C15 on C14 axial,1.31
3,H23-N1-S2-O3 -2°; N1-S2-C5-C6 73°; O13-C14-C15-O16 -132°; C14-C15-C17-C18 -15°; S2 on C5 equatorial; C9 on C8 axial; O13 on C14 equatorial; C15 on C14 axial,4.85
4,H23-N1-S2-O3 133°; N1-S2-C5-C6 -172°; O13-C14-C15-O16 -133°; C14-C15-C17-C18 -17°; S2 on C5 equatorial; C9 on C8 axial; O13 on C14 equatorial; C15 on C14 axial,6.00
5,H23-N1-S2-O3 -1°; N1-S2-C5-C6 73°; O13-C14-C15-O16 -116°; C14-C15-C17-C18 -179°; S2 on C5 equatorial; C9 on C8 axial; O13 on C14 equatorial; C15 on C14 axial,6.12